Computed deprotonation enthalpy by substituent (gas phase, 298.15 K, from a machine-learned potential, ±0.6 kcal/mol)

substituent: molecule, product, deprotonation enthalpy (kcal/mol)
- cyano: N#Cc1cccc(C(=O)NCBr)c1, N#Cc1cccc(C(=O)[N-]CBr)c1, 330.7
- nitro: O=C(NCBr)c1cccc([N+](=O)[O-])c1, O=C([N-]CBr)c1cccc([N+](=O)[O-])c1, 330.8
- methylsulfonyl: CS(=O)(=O)c1cccc(C(=O)NCBr)c1, CS(=O)(=O)c1cccc(C(=O)[N-]CBr)c1, 331.7
- formyl: O=Cc1cccc(C(=O)NCBr)c1, O=Cc1cccc(C(=O)[N-]CBr)c1, 333.1
- trifluoromethyl: O=C(NCBr)c1cccc(C(F)(F)F)c1, O=C([N-]CBr)c1cccc(C(F)(F)F)c1, 333.2
- carboxy: O=C(O)c1cccc(C(=O)NCBr)c1, O=C(O)c1cccc(C(=O)[N-]CBr)c1, 336.7